Computed geometry (isolated molecules, Å, at the energy minimum)

C[Si](C)(C)c1ccc2c(c1)CC[C@@H](OC(=O)c1ccsn1)CC2, C18H23NO2SSi:

46
C18H23NO2SSi
C -0.5631 -4.3873 3.9083
Si 0.4967 -3.9976 2.4211
C -0.0933 -4.9733 0.9404
C 2.2789 -4.4352 2.7750
C 0.3808 -2.1691 2.0358
C -0.2892 -1.2682 2.8661
C -0.3392 0.0874 2.5564
C 0.2730 0.5926 1.4125
C 0.9497 -0.2932 0.5608
C 0.9900 -1.6462 0.8873
C 1.6101 0.1919 -0.7014
C 0.6352 0.7557 -1.7404
C 0.2046 2.1775 -1.4451
O -0.6115 2.5737 -2.5753
C -0.6202 3.8707 -2.8661
O 0.0025 4.7247 -2.2797
C -1.4938 4.1941 -4.0280
C -1.5998 5.5125 -4.5383
C -2.4666 5.5318 -5.5954
S -3.0551 3.9573 -5.8498
N -2.2146 3.2639 -4.6312
C -0.6022 2.3811 -0.1761
C 0.1843 2.0613 1.0999
H -1.6075 -4.1261 3.7326
H -0.2244 -3.8471 4.7934
H -0.5202 -5.4536 4.1357
H -1.1299 -4.7344 0.7006
H -0.0272 -6.0462 1.1281
H 0.5107 -4.7534 0.0587
H 2.9153 -4.1919 1.9227
H 2.6532 -3.8815 3.6368
H 2.3902 -5.5010 2.9818
H -0.7804 -1.6189 3.7651
H -0.8626 0.7685 3.2161
H 1.5207 -2.3130 0.2141
H 2.1493 -0.6435 -1.1477
H 2.3606 0.9531 -0.4650
H -0.2451 0.1144 -1.8146
H 1.1159 0.7607 -2.7196
H 1.0786 2.8312 -1.4203
H -1.0667 6.3573 -4.1357
H -2.7671 6.3689 -6.2034
H -1.5055 1.7691 -0.2226
H -0.9080 3.4275 -0.1497
H -0.2954 2.5631 1.9399
H 1.1878 2.4905 1.0160

Rotational constants (GHz): 0.595, 0.070, 0.067

C[Si](C)(C)c1ccc2ccccc2c1, C13H16Si:

30
C13H16Si
C -1.3643 -2.3878 2.1752
Si -1.2776 -1.9145 0.3697
C -2.9570 -1.3618 -0.2295
C -0.6897 -3.3831 -0.6249
C -0.0505 -0.5147 0.1677
C 1.3088 -0.6937 0.5566
C 2.2329 0.3087 0.4247
C 1.8617 1.5684 -0.1089
C 2.7899 2.6272 -0.2591
C 2.3957 3.8336 -0.7791
C 1.0540 4.0357 -1.1727
C 0.1358 3.0266 -1.0374
C 0.5154 1.7705 -0.5032
C -0.4139 0.7094 -0.3516
H -1.6876 -1.5440 2.7855
H -0.3894 -2.7102 2.5444
H -2.0670 -3.2079 2.3319
H -2.9321 -1.0776 -1.2824
H -3.6818 -2.1701 -0.1219
H -3.3247 -0.5090 0.3426
H -0.6193 -3.1359 -1.6846
H -1.3724 -4.2275 -0.5183
H 0.2973 -3.7102 -0.2939
H 1.6232 -1.6455 0.9686
H 3.2605 0.1524 0.7281
H 3.8169 2.4686 0.0433
H 3.1117 4.6356 -0.8909
H 0.7545 4.9906 -1.5812
H -0.8937 3.1759 -1.3366
H -1.4370 0.8901 -0.6621

Rotational constants (GHz): 1.461, 0.329, 0.293

C[Si](C)(C)c1ccc2ccccc2c1NO, C13H17NOSi:

33
C13H17NOSi
C 0.9457 0.3501 -3.1897
Si 0.2588 1.4177 -1.8217
C -1.1627 2.4285 -2.5013
C 1.5721 2.6020 -1.2046
C -0.4283 0.3452 -0.4340
C -1.8266 0.2504 -0.1912
C -2.3292 -0.5628 0.7899
C -1.4652 -1.3305 1.6085
C -1.9653 -2.1827 2.6233
C -1.1103 -2.9092 3.4104
C 0.2850 -2.8057 3.2224
C 0.7982 -1.9880 2.2477
C -0.0641 -1.2400 1.4069
C 0.4164 -0.3993 0.3618
N 1.8232 -0.3012 0.0817
O 2.4704 0.3490 1.2035
H 1.2876 0.9623 -4.0262
H 0.1868 -0.3372 -3.5658
H 1.7892 -0.2371 -2.8283
H -1.9454 1.7984 -2.9261
H -0.8013 3.0825 -3.2970
H -1.6162 3.0594 -1.7352
H 2.5329 2.0946 -1.1130
H 1.7009 3.4266 -1.9079
H 1.3037 3.0310 -0.2380
H -2.5105 0.8281 -0.7985
H -3.3970 -0.6286 0.9553
H -3.0359 -2.2500 2.7654
H -1.5004 -3.5586 4.1812
H 0.9533 -3.3694 3.8580
H 1.8687 -1.8908 2.1374
H 2.2347 -1.2278 0.1007
H 2.7307 1.1930 0.8241

Rotational constants (GHz): 0.925, 0.322, 0.263

C[Si](C)(C)c1ccc2n[nH]cc2c1S, C10H14N2SSi:

28
C10H14N2SSi
C 2.0361 1.2837 -2.0849
Si 0.2759 1.1038 -1.4784
C -0.7462 0.4337 -2.8929
C -0.3375 2.7871 -0.9520
C 0.2755 -0.0842 -0.0106
C 1.5424 -0.5744 0.4691
C 1.6860 -1.3933 1.5548
C 0.5087 -1.7973 2.2253
N 0.3998 -2.6116 3.2886
N -0.9246 -2.6818 3.4856
C -1.6736 -1.9696 2.6221
C -0.7642 -1.3573 1.7651
C -0.8695 -0.4856 0.6497
S -2.4821 0.0047 0.0994
H 2.0505 1.9628 -2.9395
H 2.4573 0.3324 -2.4130
H 2.6939 1.7025 -1.3224
H -0.3909 -0.5532 -3.1932
H -0.6598 1.0967 -3.7563
H -1.8031 0.3501 -2.6430
H -1.3718 2.7490 -0.6144
H -0.2746 3.4894 -1.7856
H 0.2722 3.1791 -0.1367
H 2.4356 -0.2633 -0.0551
H 2.6556 -1.7302 1.8914
H -1.2631 -3.2515 4.2401
H -2.7477 -1.9676 2.6679
H -2.9808 0.2459 1.3188

Rotational constants (GHz): 1.012, 0.379, 0.302

C[Si](C)(C)c1cccc(C(N)=O)c1C(F)(F)F, C11H14F3NOSi:

31
C11H14F3NOSi
C -1.4044 -0.4195 -2.4423
Si -1.4871 -1.0511 -0.6866
C -1.1835 -2.8881 -0.5700
C -3.2414 -0.7474 -0.1063
C -0.3438 -0.0645 0.4789
C -0.9430 0.3665 1.6704
C -0.2638 1.1239 2.6164
C 1.0385 1.5184 2.3720
C 1.6703 1.1448 1.1882
C 3.0660 1.6943 1.0262
N 3.2689 2.4751 -0.0663
O 3.9065 1.5320 1.8873
C 0.9961 0.3257 0.2732
C 1.7482 -0.1622 -0.9388
F 1.6675 0.7092 -1.9682
F 1.2792 -1.3279 -1.3916
F 3.0458 -0.3492 -0.6939
H -1.5232 0.6649 -2.4673
H -0.4807 -0.6702 -2.9571
H -2.2323 -0.8521 -3.0075
H -1.9309 -3.4183 -1.1635
H -0.1982 -3.1824 -0.9228
H -1.2880 -3.2215 0.4638
H -3.4828 0.3148 -0.0556
H -3.9219 -1.2061 -0.8265
H -3.4523 -1.1940 0.8656
H -1.9703 0.1003 1.8717
H -0.7560 1.4123 3.5345
H 1.5888 2.1154 3.0847
H 2.6161 2.4827 -0.8267
H 4.2115 2.7744 -0.2419

Rotational constants (GHz): 0.693, 0.337, 0.265

C[Si](C)(C)c1cccc(/C=N\O)c1, C10H15NOSi:

28
C10H15NOSi
C 0.6840 -2.6212 0.3542
Si 0.6035 -1.0224 1.3158
C -0.1624 -1.3194 2.9926
C 2.3243 -0.3225 1.5078
C -0.4437 0.2052 0.3590
C -1.5309 0.8725 0.9315
C -2.2757 1.7910 0.1970
C -1.9395 2.0525 -1.1212
C -0.8581 1.4016 -1.7313
C -0.6035 1.7638 -3.1296
N 0.2631 1.3789 -3.9918
O 1.1490 0.4140 -3.5013
C -0.1216 0.4803 -0.9759
H -0.3084 -3.0587 0.2390
H 1.0931 -2.4590 -0.6442
H 1.3188 -3.3502 0.8605
H 0.4226 -2.0528 3.5495
H -0.1977 -0.4056 3.5875
H -1.1791 -1.7047 2.9036
H 2.9749 -1.0173 2.0412
H 2.7724 -0.1251 0.5326
H 2.3057 0.6172 2.0608
H -1.8046 0.6767 1.9607
H -3.1143 2.2999 0.6514
H -2.5167 2.7676 -1.6932
H -1.2709 2.5084 -3.5489
H 1.7054 0.2526 -4.2664
H 0.7103 -0.0234 -1.4407

Rotational constants (GHz): 1.028, 0.454, 0.349